## Effects of one substituent (calculated, gas phase, 298.15 K, from a machine-learned potential, ±2 kJ/mol)

### Addition of methanol to the carbonyl group with CO

substituent: molecule | product | reaction enthalpy (kJ/mol)
- H: NC(=O)CC=O | COC(O)CC(N)=O | -61.8
- oxiranyl: NC(=O)CC(=O)C1CO1 | COC(O)(CC(N)=O)C1CO1 | -50.2
- fluoromethyl: NC(=O)CC(=O)CF | COC(O)(CF)CC(N)=O | -54.9
- cyanomethyl: N#CCC(=O)CC(N)=O | COC(O)(CC#N)CC(N)=O | -59.6
- methoxymethyl: COCC(=O)CC(N)=O | COCC(O)(CC(N)=O)OC | -56.8
- carboxy: NC(=O)CC(=O)C(=O)O | COC(O)(CC(N)=O)C(=O)O | -75.8
- ethyl: CCC(=O)CC(N)=O | CCC(O)(CC(N)=O)OC | -44.8

### Bond dissociation enthalpy

substituent: molecule | product | bond dissociation enthalpy (kJ/mol)
- trifluoromethyl: NC(=O)N1CCC(C(F)(F)F)C1 | NC(=O)N1[CH]CC(C(F)(F)F)C1 + [H] | 383.9
- acetoxy: CC(=O)OC1CCN(C(N)=O)C1 | CC(=O)OC1C[CH]N(C(N)=O)C1 + [H] | 384.6
- aminomethyl: NCC1CCN(C(N)=O)C1 | NCC1C[CH]N(C(N)=O)C1 + [H] | 385.4
- bromo: NC(=O)N1CCC(Br)C1 | NC(=O)N1[CH]CC(Br)C1 + [H] | 384.0
- formyl: NC(=O)N1CCC(C=O)C1 | NC(=O)N1[CH]CC(C=O)C1 + [H] | 384.7
- dimethylamino: CN(C)C1CCN(C(N)=O)C1 | CN(C)C1C[CH]N(C(N)=O)C1 + [H] | 385.1
- hydroxymethyl: NC(=O)N1CCC(CO)C1 | NC(=O)N1[CH]CC(CO)C1 + [H] | 382.1
- isopropyl: CC(C)C1CCN(C(N)=O)C1 | CC(C)C1C[CH]N(C(N)=O)C1 + [H] | 380.1
- acetamido: CC(=O)NC1CCN(C(N)=O)C1 | CC(=O)NC1C[CH]N(C(N)=O)C1 + [H] | 384.4
- benzyl: NC(=O)N1CCC(Cc2ccccc2)C1 | NC(=O)N1[CH]CC(Cc2ccccc2)C1 + [H] | 382.5
- carboxy: NC(=O)N1CCC(C(=O)O)C1 | NC(=O)N1[CH]CC(C(=O)O)C1 + [H] | 384.6
- mercapto: NC(=O)N1CCC(S)C1 | NC(=O)N1[CH]CC(S)C1 + [H] | 381.8

substituent: molecule | product | bond dissociation enthalpy (kJ/mol)
- H: C#Cc1cccc(NC(C)=O)c1 | C#Cc1cccc([NH])c1 + C[C]=O | 349.0
- isopropyl: C#Cc1cccc(NC(=O)CC(C)C)c1 | C#Cc1cccc([NH])c1 + CC(C)C[C]=O | 351.6
- mercapto: C#Cc1cccc(NC(=O)CS)c1 | C#Cc1cccc([NH])c1 + O=[C]CS | 357.8
- phenyl: C#Cc1cccc(NC(=O)Cc2ccccc2)c1 | C#Cc1cccc([NH])c1 + O=[C]Cc1ccccc1 | 359.4
- hydroxy: C#Cc1cccc(NC(=O)CO)c1 | C#Cc1cccc([NH])c1 + O=[C]CO | 360.1
- vinyl: C#Cc1cccc(NC(=O)CC=C)c1 | C#Cc1cccc([NH])c1 + C=CC[C]=O | 355.3
- methyl: C#Cc1cccc(NC(=O)CC)c1 | C#Cc1cccc([NH])c1 + CC[C]=O | 349.5
- amino: C#Cc1cccc(NC(=O)CN)c1 | C#Cc1cccc([NH])c1 + NC[C]=O | 359.0
- formyl: C#Cc1cccc(NC(=O)CC=O)c1 | C#Cc1cccc([NH])c1 + O=[C]CC=O | 363.0
- chloro: C#Cc1cccc(NC(=O)CCl)c1 | C#Cc1cccc([NH])c1 + O=[C]CCl | 359.4
- fluoro: C#Cc1cccc(NC(=O)CF)c1 | C#Cc1cccc([NH])c1 + O=[C]CF | 366.0
- tert-butyl: C#Cc1cccc(NC(=O)CC(C)(C)C)c1 | C#Cc1cccc([NH])c1 + CC(C)(C)C[C]=O | 349.0